Geometry and vibrations, computed (isolated molecules, Å, at the energy minimum)

CS/C(=C\c1ccc(F)cc1)C1CC1, C12H13FS

27
C12H13FS
H 3.440 0.580 1.381
C -1.235 0.170 -0.693
C -2.510 -0.090 -2.748
C 0.692 0.560 0.931
C 2.980 1.458 1.809
H 1.936 -2.660 -0.402
C -2.780 -1.684 -0.946
C 1.480 1.567 1.682
C 2.117 1.249 3.013
H 1.090 2.572 1.585
H -1.138 1.506 -2.369
H -1.607 -1.321 0.806
S 1.153 -1.131 1.203
H -0.358 2.039 -0.053
C -1.855 -0.979 -0.188
C -0.276 0.964 0.088
H 2.024 0.238 3.381
H 3.548 2.373 1.731
C -3.085 -1.229 -2.217
H -2.782 0.238 -3.740
H 0.473 -1.858 -1.014
H -3.268 -2.568 -0.563
C 1.412 -1.711 -0.489
H 2.035 -1.000 -1.026
F -3.977 -1.911 -2.955
H 2.084 2.020 3.766
C -1.592 0.608 -1.972

Harmonic vibrations (cm^-1): 22, 46, 52, 79, 119, 145, 181, 200, 230, 247, 286, 320, 397, 420, 438, 486, 523, 558, 576, 628, 670, 728, 733, 774, 788, 825, 831, 839, 854, 868, 918, 926, 963, 979, 982, 995, 1021, 1034, 1055, 1082, 1112, 1129, 1178, 1185, 1203, 1222, 1247, 1266, 1305, 1322, 1340, 1356, 1402, 1442, 1461, 1469, 1492, 1504, 1548, 1632, 1653, 1664, 3052, 3127, 3147, 3148, 3149, 3150, 3164, 3180, 3200, 3215, 3216, 3236, 3247
Zero-point energy: 5.900 eV
Entropy at 298.15 K (vibrations below 60 cm^-1 counted as 60): 490.9 J/(mol K)
Rotational constants (GHz): 1.612, 0.290, 0.270

CS/C=C(/B(O)O)C1CC1, C6H11BO2S

21
C6H11BO2S
H 0.487 2.002 1.917
S -0.905 -2.078 -0.113
H -0.844 -4.369 -0.662
H 0.429 2.999 -0.196
H -0.330 -0.317 2.252
C -1.055 0.419 1.941
C 0.148 0.441 -0.363
C 0.206 -0.866 -0.683
H 2.694 1.627 -2.190
H -2.049 0.283 2.339
H 0.801 -3.716 -0.585
B 1.170 1.414 -1.022
H 0.978 -1.223 -1.356
O 2.137 0.924 -1.852
H -1.856 1.210 0.057
C -0.562 1.823 1.730
H -0.225 -3.403 -2.011
H -1.221 2.637 1.991
C -0.212 -3.527 -0.931
O 1.130 2.764 -0.808
C -0.920 0.957 0.543

Harmonic vibrations (cm^-1): 48, 64, 89, 106, 126, 147, 164, 241, 272, 301, 342, 412, 487, 540, 559, 602, 676, 721, 739, 809, 819, 842, 874, 898, 943, 977, 1000, 1011, 1043, 1054, 1065, 1088, 1132, 1148, 1207, 1224, 1300, 1359, 1371, 1400, 1436, 1472, 1480, 1491, 1511, 1611, 3054, 3129, 3136, 3148, 3152, 3153, 3164, 3225, 3246, 3852, 3864
Zero-point energy: 4.608 eV
Entropy at 298.15 K (vibrations below 60 cm^-1 counted as 60): 450.5 J/(mol K)
Rotational constants (GHz): 1.478, 0.787, 0.532

CS/C=C(\B(O)O)C1CC1, C6H11BO2S

21
C6H11BO2S
H 1.752 -0.801 2.372
C -0.389 -0.597 -1.035
S -2.042 -0.998 -1.478
C -2.112 -0.198 -3.092
C 2.193 0.990 1.165
H -1.296 -0.557 -3.716
H 2.055 -0.239 -0.641
H 3.055 1.494 0.754
H 0.319 -0.770 -1.842
H -3.058 -0.479 -3.547
O -2.250 0.286 1.276
H -2.577 0.124 0.381
B -0.905 0.127 1.384
C 1.535 -0.050 0.290
H 3.259 -0.953 1.350
C 0.058 -0.200 0.174
H -1.048 0.505 3.263
H -2.058 0.883 -2.993
C 2.314 -0.459 1.519
O -0.361 0.299 2.625
H 1.556 1.593 1.790

Harmonic vibrations (cm^-1): 40, 71, 79, 137, 161, 201, 213, 236, 298, 313, 344, 429, 440, 562, 597, 655, 709, 713, 734, 791, 812, 836, 849, 924, 937, 979, 997, 1020, 1046, 1057, 1086, 1101, 1138, 1198, 1207, 1251, 1293, 1358, 1393, 1414, 1430, 1468, 1476, 1490, 1510, 1600, 3051, 3112, 3141, 3143, 3154, 3157, 3160, 3250, 3262, 3693, 3847
Zero-point energy: 4.622 eV
Entropy at 298.15 K (vibrations below 60 cm^-1 counted as 60): 440.4 J/(mol K)
Rotational constants (GHz): 1.835, 0.691, 0.541